Tautomers (calculated, gas phase, 298.15 K, machine-learned potential, ±1.6 kJ/mol)

| tautomer A | tautomer B | ΔH (A to B) (kJ/mol) | ΔG (A to B) (kJ/mol) | B at equilibrium (%) |
| --- | --- | --- | --- | --- |
| O=C(O)CC=CCl | OC(O)=CC=CCl | 80 | 81 | <1 |
| C#CCC(C)CC(N)=O | C#CCC(C)C=C(N)O | 98 | 98 | <1 |
| C#CCC(C)CC(N)=O | C#CCC(C)CC(=N)O | 52 | 52 | <1 |
| NC(=O)N1CCCO1 | N=C(O)N1CCCO1 | 70 | 70 | <1 |